# Computed conformers (gas phase, atoms numbered as in the SMILES, hydrogens last, ±0.4 kJ/mol)

## CO[C@@H](O)[Si@](C)(C1CCCC1)[C@H](C=O)[Si](C)(C)C

conformer  shape                                                                                                                          ΔE (kJ/mol)
1          C1-O2-C3-O4 65°; O2-C3-O4-H23 73°; O2-C3-Si5-C6 -162°; C3-Si5-C7-C8 52°; C3-Si5-C12-C13 -35°; hydrogen bond O4-H···O14 1.98 Å  0.00
2          C1-O2-C3-O4 62°; O2-C3-O4-H23 63°; O2-C3-Si5-C6 157°; C3-Si5-C7-C8 179°; C3-Si5-C12-C13 33°; hydrogen bond O4-H···O14 1.89 Å   8.10
3          C1-O2-C3-O4 63°; O2-C3-O4-H23 63°; O2-C3-Si5-C6 158°; C3-Si5-C7-C8 173°; C3-Si5-C12-C13 31°; hydrogen bond O4-H···O14 1.89 Å   8.61
4          C1-O2-C3-O4 70°; O2-C3-O4-H23 -88°; O2-C3-Si5-C6 72°; C3-Si5-C7-C8 75°; C3-Si5-C12-C13 -30°                                    17.18
5          C1-O2-C3-O4 64°; O2-C3-O4-H23 68°; O2-C3-Si5-C6 -82°; C3-Si5-C7-C8 53°; C3-Si5-C12-C13 -163°                                   17.43

## CO[C@@H](O)c1c(S(C)(=O)=O)c(C)c(CCO)c2onnc12

conformer  shape                                                                                                                        ΔE (kJ/mol)
1          C1-O2-C3-O4 62°; O2-C3-O4-H26 63°; O2-C3-C5-C6 -51°; C5-C6-S7-C8 91°; C11-C13-C14-C15 85°; hydrogen bond O4-H···O10 1.78 Å   0.00
2          C1-O2-C3-O4 61°; O2-C3-O4-H26 63°; O2-C3-C5-C6 -49°; C5-C6-S7-C8 92°; C11-C13-C14-C15 -172°; hydrogen bond O4-H···O9 1.78 Å  0.41
3          C1-O2-C3-O4 70°; O2-C3-O4-H26 68°; O2-C3-C5-C6 76°; C5-C6-S7-C8 -90°; C11-C13-C14-C15 -86°; hydrogen bond O4-H···N20 2.02 Å  1.90
4          C1-O2-C3-O4 76°; O2-C3-O4-H26 55°; O2-C3-C5-C6 101°; C5-C6-S7-C8 95°; C11-C13-C14-C15 -92°; hydrogen bond O4-H···N20 2.10 Å  6.92
5          C1-O2-C3-O4 76°; O2-C3-O4-H26 55°; O2-C3-C5-C6 102°; C5-C6-S7-C8 90°; C11-C13-C14-C15 91°; hydrogen bond O4-H···N20 2.11 Å   7.17

## CO[C@@H](O)c1ncnc(SCCCO)c1C

conformer  shape                                                                                                                                                         ΔE (kJ/mol)
1          C1-O2-C3-O4 63°; O2-C3-O4-H21 94°; O2-C3-C5-N6 -108°; N8-C9-S10-C11 3°; C9-S10-C11-C12 -96°; hydrogen bond O4-H···N6 2.00 Å; hydrogen bond O14-H···N8 1.98 Å  0.00
2          C1-O2-C3-O4 64°; O2-C3-O4-H21 96°; O2-C3-C5-N6 -108°; N8-C9-S10-C11 4°; C9-S10-C11-C12 77°; hydrogen bond O4-H···N6 1.99 Å                                    13.80
3          C1-O2-C3-O4 64°; O2-C3-O4-H21 96°; O2-C3-C5-N6 -108°; N8-C9-S10-C11 -1°; C9-S10-C11-C12 -180°; hydrogen bond O4-H···N6 1.99 Å                                 20.09
4          C1-O2-C3-O4 -60°; O2-C3-O4-H21 112°; O2-C3-C5-N6 -115°; N8-C9-S10-C11 0°; C9-S10-C11-C12 180°; hydrogen bond O4-H···N6 1.94 Å                                 24.64
5          C1-O2-C3-O4 -61°; O2-C3-O4-H21 113°; O2-C3-C5-N6 -116°; N8-C9-S10-C11 -6°; C9-S10-C11-C12 -103°; hydrogen bond O4-H···N6 1.93 Å                               25.83

## CO[C@@H](OC(=O)[C@@]1(N)[C@H](CCl)C[C@@H]1Cl)S[C@@H]1CCC[C@H]2CCC[C@@H]21

conformer  shape                                                                                                                                                      ΔE (kJ/mol)
1          C1-O2-C3-O4 76°; O2-C3-O4-C5 -113°; C3-O4-C5-O6 6°; O4-C5-C7-N8 -35°; C5-C7-N8-H29 38°; S15 on C16 axial; C21 on C20 equatorial; C23 on C24 equatorial     0.00
2          C1-O2-C3-O4 161°; O2-C3-O4-C5 -83°; C3-O4-C5-O6 -2°; O4-C5-C7-N8 -27°; C5-C7-N8-H29 -170°; S15 on C16 axial; C21 on C20 equatorial; C23 on C24 equatorial  0.89
3          C1-O2-C3-O4 156°; O2-C3-O4-C5 -85°; C3-O4-C5-O6 1°; O4-C5-C7-N8 49°; C5-C7-N8-H29 -63°; S15 on C16 axial; C21 on C20 equatorial; C23 on C24 equatorial     6.30
4          C1-O2-C3-O4 160°; O2-C3-O4-C5 -80°; C3-O4-C5-O6 -4°; O4-C5-C7-N8 -47°; C5-C7-N8-H29 67°; S15 on C16 axial; C21 on C20 equatorial; C23 on C24 equatorial    10.51
5          C1-O2-C3-O4 75°; O2-C3-O4-C5 -135°; C3-O4-C5-O6 2°; O4-C5-C7-N8 -175°; C5-C7-N8-H29 -78°                                                                   17.66

## CO[C@@H](OC(=O)c1cn[nH]c1)Oc1cccc(CCO)c1

conformer  shape                                                                                        ΔE (kJ/mol)
1          C1-O2-C3-O4 174°; O2-C3-O4-C5 -164°; C3-O4-C5-O6 17°; O4-C5-C7-C8 -179°; O2-C3-O12-C13 -77°  0.00
2          C1-O2-C3-O4 -64°; O2-C3-O4-C5 -157°; C3-O4-C5-O6 1°; O4-C5-C7-C8 0°; O2-C3-O12-C13 82°       0.98
3          C1-O2-C3-O4 -65°; O2-C3-O4-C5 -158°; C3-O4-C5-O6 3°; O4-C5-C7-C8 -179°; O2-C3-O12-C13 83°    1.76
4          C1-O2-C3-O4 172°; O2-C3-O4-C5 -100°; C3-O4-C5-O6 -3°; O4-C5-C7-C8 179°; O2-C3-O12-C13 168°   4.60

## CO[C@@H](OC(F)(F)F)[Si](C)(C)[C@@H]1CS[C@@H]2N[C@@H](C)O[C@H]2C1

conformer  shape                                                                                                                                                          ΔE (kJ/mol)
1          C1-O2-C3-O4 71°; O2-C3-O4-C5 -123°; C3-O4-C5-F6 -60°; O2-C3-Si9-C10 65°; C3-Si9-C12-C13 -147°; Si9 on C12 axial; N16 on C15 equatorial; O19 on C20 equatorial  0.00
2          C1-O2-C3-O4 72°; O2-C3-O4-C5 -122°; C3-O4-C5-F6 61°; O2-C3-Si9-C10 69°; C3-Si9-C12-C13 -64°; Si9 on C12 axial; N16 on C15 equatorial; O19 on C20 equatorial    3.76
3          C1-O2-C3-O4 71°; O2-C3-O4-C5 -124°; C3-O4-C5-F6 -59°; O2-C3-Si9-C10 -167°; C3-Si9-C12-C13 -64°                                                                 11.13
4          C1-O2-C3-O4 71°; O2-C3-O4-C5 -122°; C3-O4-C5-F6 -179°; O2-C3-Si9-C10 -61°; C3-Si9-C12-C13 49°                                                                  11.67